## Isomers (computed, gas phase, 298.15 K, ±0.2 kcal/mol)

### C2H8SSi

isomer,enthalpy above the lowest of these (kcal/mol)
C[SiH2]SC,0.0
C[SiH2]CS,13.0
[SiH3]CCS,23.7
CSC[SiH3],24.9

### C15H15NO4S

isomer,enthalpy above the lowest of these (kcal/mol)
O=C(c1csc2ccccc12)[C@@H](CO)[C@H]1CC[C@@H]1[N+](=O)[O-],0.0
O=C(c1csc2ccccc12)[C@@H](CO)[C@H]1CC[C@H]1[N+](=O)[O-],0.3
O=C(c1csc2ccccc12)[C@@H](CO)[C@@H]1CC[C@@H]1[N+](=O)[O-],0.4
O=C(c1csc2ccccc12)[C@@H](CO)[C@@H]1CC[C@H]1[N+](=O)[O-],0.9

### C17H25N3O2

isomer,enthalpy above the lowest of these (kcal/mol)
CCc1ccc(NC(=O)[C@@]23CCCC[C@@H]2CCCCO3)nn1,0.0
CCc1ccc(NC(=O)[C@@]23CCCC[C@H]2CCCCO3)nn1,2.3

### C15H14O2

isomer,enthalpy above the lowest of these (kcal/mol)
C(=C\[C@@H]1C[C@H]1Oc1ccccc1)/c1ccco1,0.0
C(=C\[C@@H]1C[C@@H]1Oc1ccccc1)/c1ccco1,0.7
C(=C/[C@@H]1C[C@H]1Oc1ccccc1)/c1ccco1,0.9
C(=C/[C@@H]1C[C@@H]1Oc1ccccc1)/c1ccco1,1.5

### C17H19N

isomer,enthalpy above the lowest of these (kcal/mol)
c1ccc(C[C@@H]2CC[C@H](c3ccncc3)C2)cc1,0.0
c1ccc(C[C@@H]2CC[C@@H](c3ccncc3)C2)cc1,0.1

### C4H4N2O2

isomer,enthalpy above the lowest of these (kcal/mol)
O/N=C\c1cnoc1,0.0
O/N=C/c1cnoc1,0.7

### C8H10O3S

isomer,enthalpy above the lowest of these (kcal/mol)
C[S@@](=O)[C@@H](O)/C=C/c1ccco1,0.0
C[S@@](=O)[C@H](O)/C=C/c1ccco1,0.4
C[S@@](=O)[C@@H](O)/C=C\c1ccco1,0.7
C[S@@](=O)[C@H](O)/C=C\c1ccco1,1.0

### C5H12N2O2S2

isomer,enthalpy above the lowest of these (kcal/mol)
N[C@@H]1SCCC[C@H]1S(N)(=O)=O,0.0
N[C@@H]1SCCC[C@@H]1S(N)(=O)=O,0.3